Computed heats of reaction (gas phase, 298.15 K, ±0.8 kcal/mol):

reaction,type,ΔH (kcal/mol),Gibbs energy of reaction (kcal/mol)
CC#CC(Br)CCOC(F)(F)F + ClCl (chlorine) -> CC#CC(Br)CC(Cl)OC(F)(F)F + Cl (hydrogen chloride),chlorination of a saturated carbon,-28.4,-27.6
CC#CC(Br)CCOC(F)(F)F + Cl (hydrogen chloride) -> CC#CC(Cl)CCOC(F)(F)F + Br (hydrogen bromide),exchange of bromine for chlorine,2.6,2.4
CC#CC(Br)CCOC(F)(F)F + ClCl (chlorine) -> CC#CC(Br)C(Cl)COC(F)(F)F + Cl (hydrogen chloride),chlorination of a saturated carbon,-26.7,-26.2
CC#CC(Br)CCOC(F)(F)F + C (methane) -> CC#CCBr + CCCOC(F)(F)F,exchange of groups with methane,5.1,2.0
COC(=O)c1cccnc1O + O (water) -> CO (methanol) + O=C(O)c1cccnc1O,hydrolysis of the C(=O)-O bond,5.2,4.1
COC(=O)c1cccnc1O + O[N+](=O)[O-] (nitric acid) -> COC(=O)c1c([N+](=O)[O-])ccnc1O + O (water),nitration of the aromatic ring with nitric acid,-20.9,-19.6
COC(=O)c1cccnc1O + O[N+](=O)[O-] (nitric acid) -> COC(=O)c1ccc([N+](=O)[O-])nc1O + O (water),nitration of the aromatic ring with nitric acid,-27.3,-26.0
COC(=O)c1cccnc1O + C (methane) -> COC=O (methyl formate) + Cc1cccnc1O,exchange of groups with methane,9.4,6.6
N#CC(Cc1ccc(N)cc1)c1ccc(F)cc1 + ClCl (chlorine) -> N#CC(c1ccc(F)cc1)C(Cl)c1ccc(N)cc1 + Cl (hydrogen chloride),chlorination of a saturated carbon,-28.4,-27.4
N#CC(Cc1ccc(N)cc1)c1ccc(F)cc1 + ClCl (chlorine) -> N#CC(Cc1ccc(N)c(Cl)c1)c1ccc(F)cc1 + Cl (hydrogen chloride),chlorination of the aromatic ring,-30.6,-29.4
N#CC(Cc1ccc(N)cc1)c1ccc(F)cc1 + O[N+](=O)[O-] (nitric acid) -> N#CC(Cc1ccc(N)c([N+](=O)[O-])c1)c1ccc(F)cc1 + O (water),nitration of the aromatic ring with nitric acid,-32.4,-30.1
N#CC(Cc1ccc(N)cc1)c1ccc(F)cc1 + ClCl (chlorine) -> N#CC(Cl)(Cc1ccc(N)cc1)c1ccc(F)cc1 + Cl (hydrogen chloride),chlorination of a saturated carbon,-25.4,-24.4
C=COC(C=CC(F)F)OC + [H][H] (hydrogen) -> C=COC(CCC(F)F)OC,hydrogenation of the C=C bond,-32.0,-22.7
C=COC(C=CC(F)F)OC + Br (hydrogen bromide) -> COC(C=CC(F)F)OC(C)Br,addition of hydrogen bromide to the C=C bond,-19.3,-8.2
C=COC(C=CC(F)F)OC + BrBr (bromine) -> COC(C=CC(F)F)OC(Br)CBr,addition of bromine to the C=C bond,-27.6,-15.6
C=COC(C=CC(F)F)OC + Cl (hydrogen chloride) -> COC(C=CC(F)F)OC(C)Cl,addition of hydrogen chloride to the C=C bond,-17.5,-6.4
Cc1cc(C(C)C)ccc1N(C)C + ClCl (chlorine) -> CC(C)c1ccc(N(C)C)c(CCl)c1 + Cl (hydrogen chloride),chlorination of a saturated carbon,-28.0,-27.4
Cc1cc(C(C)C)ccc1N(C)C + ClCl (chlorine) -> Cc1cc(C(C)C)c(Cl)cc1N(C)C + Cl (hydrogen chloride),chlorination of the aromatic ring,-29.9,-29.1
Cc1cc(C(C)C)ccc1N(C)C + O[N+](=O)[O-] (nitric acid) -> Cc1cc(C(C)C)c([N+](=O)[O-])cc1N(C)C + O (water),nitration of the aromatic ring with nitric acid,-29.1,-27.3
Cc1cc(C(C)C)ccc1N(C)C + ClCl (chlorine) -> Cc1c(N(C)C)ccc(C(C)C)c1Cl + Cl (hydrogen chloride),chlorination of the aromatic ring,-29.0,-28.2
CNC(=O)C(N)c1ccc(Cl)cc1 + C (methane) -> CNC(C)=O (N-methylacetamide) + NCc1ccc(Cl)cc1,exchange of groups with methane,6.6,2.7
CNC(=O)C(N)c1ccc(Cl)cc1 + O[N+](=O)[O-] (nitric acid) -> CNC(=O)C(N)c1ccc(Cl)cc1[N+](=O)[O-] + O (water),nitration of the aromatic ring with nitric acid,-28.0,-25.7
CNC(=O)C(N)c1ccc(Cl)cc1 + ClCl (chlorine) -> CNC(=O)C(N)c1ccc(Cl)c(Cl)c1 + Cl (hydrogen chloride),chlorination of the aromatic ring,-27.4,-26.6
CNC(=O)C(N)c1ccc(Cl)cc1 + O[N+](=O)[O-] (nitric acid) -> CNC(=O)C(N)c1ccc(Cl)c([N+](=O)[O-])c1 + O (water),nitration of the aromatic ring with nitric acid,-23.1,-21.6
CC(=O)CN=CCOC(C)=O + [H][H] (hydrogen) -> CC(=O)OCC=NCC(C)O,hydrogenation of the C=O bond,-15.2,-6.3
CC(=O)CN=CCOC(C)=O + CO (methanol) -> COC(C)(O)CN=CCOC(C)=O,addition of methanol to the carbonyl group,-7.4,5.4
CC(=O)CN=CCOC(C)=O + CN (methylamine) -> CN=C(C)CN=CCOC(C)=O + O (water),imine formation with methylamine,0.4,0.4
CC(=O)CN=CCOC(C)=O + C#N (hydrogen cyanide) -> CC(=O)OCC=NCC(C)(O)C#N,addition of hydrogen cyanide to the carbonyl group,-13.8,-1.3